A distorted molecule: computed positions (Å), relaxed positions (Å), forces (eV/Å, ±0.009) and work on the way back, half of force times distance (eV); atoms in the order of the SMILES, hydrogens last

O=C(O)C/C=N\C(=O)CC(=O)O

19
positions, relaxed positions, forces, work
O -1.496 2.120 -3.180 -1.486 2.127 -3.151 0.944 -0.731 1.643 0.026
C -0.982 1.276 -2.460 -1.009 1.237 -2.504 -1.385 -0.815 -3.685 0.116
O -0.806 0.012 -3.021 -0.821 0.016 -3.009 0.290 0.979 1.854 0.011
C -0.587 1.449 -1.043 -0.582 1.419 -1.045 1.613 -1.213 0.664 0.022
C -1.461 0.613 -0.154 -1.491 0.633 -0.149 -2.308 2.755 -0.498 0.061
N -1.240 -0.484 0.389 -1.251 -0.497 0.387 0.061 -1.367 0.427 0.008
C -0.085 -1.173 0.109 -0.074 -1.188 0.129 1.120 -0.591 1.627 0.027
O 0.284 -1.498 -0.989 0.273 -1.525 -0.987 0.047 -0.197 -0.927 0.001
C 0.696 -1.591 1.364 0.695 -1.594 1.361 -0.059 0.324 -0.606 0.000
C 1.430 -0.387 1.919 1.423 -0.402 1.927 -0.114 -1.546 0.955 0.016
O 1.480 0.692 1.434 1.460 0.688 1.419 -0.021 1.327 -0.832 0.004
O 2.044 -0.700 3.076 2.045 -0.709 3.074 -0.775 -1.353 -0.564 0.006
H -0.445 -0.602 -2.325 -0.437 -0.587 -2.343 -0.206 0.426 -0.717 0.009
H 0.465 1.065 -0.917 0.452 1.103 -0.917 -0.849 0.779 -0.150 0.020
H -0.690 2.490 -0.799 -0.673 2.477 -0.818 0.111 0.318 0.207 -0.003
H -2.473 1.080 0.025 -2.471 1.061 0.043 1.013 -0.580 -0.066 0.006
H 1.426 -2.374 1.142 1.423 -2.359 1.099 -0.140 0.184 -0.142 0.005
H 0.008 -1.976 2.102 0.024 -1.991 2.119 -0.125 -0.001 0.300 0.002
H 2.518 0.059 3.351 2.503 0.090 3.365 0.782 1.303 0.505 0.018

Sum of the work: 0.354 eV. Energy above the relaxed shape: 0.359 eV